Heats of reaction, calculated (isolated molecules, 298.15 K, ±3 kJ/mol)

| reaction | type | ΔH (kJ/mol) | ΔG (kJ/mol) | log10 K |
| --- | --- | --- | --- | --- |
| CC(=O)NCC(=O)NCC(F)(F)F + C = CC(=O)NCC(F)(F)F + CNC(C)=O | exchange of groups with methane | 27.7 | 7.1 | -1.2 |
| CC(=O)NCC(=O)NCC(F)(F)F + ClCl = CC(=O)NC(Cl)C(=O)NCC(F)(F)F + Cl | chlorination of a saturated carbon | -105.4 | -102.4 | 17.9 |
| CC(=O)NCC(=O)NCC(F)(F)F + O = CC(=O)O + NCC(=O)NCC(F)(F)F | hydrolysis of the C(=O)-N bond | 24.3 | 15.2 | -2.7 |
| CC(=O)NCC(=O)NCC(F)(F)F + ClCl = O=C(CCl)NCC(=O)NCC(F)(F)F + Cl | chlorination of a saturated carbon | -109.3 | -103.7 | 18.2 |
| CC(=O)NCC(=O)NCC(F)(F)F + C = CC(F)(F)F + CNC(=O)CNC(C)=O | exchange of groups with methane | 6.4 | -5.2 | 0.9 |
| CC(=O)NCC(=O)NCC(F)(F)F + O = CC(=O)NCC(=O)O + NCC(F)(F)F | hydrolysis of the C(=O)-N bond | 25.2 | 14.3 | -2.5 |